**Enthalpies of homolysis of O=CC(O)C(O)Cc1ccccc1 (calculated, gas phase, 298.15 K, from a machine-learned potential, ±0.6 kcal/mol)**

| bond | radicals formed | enthalpy of homolysis (kcal/mol) |
| --- | --- | --- |
| C-H | O=CC(O)C(O)Cc1c[c]ccc1 + [H] | 113.2 |
| C-H | O=CC(O)C(O)Cc1[c]cccc1 + [H] | 113.2 |
| C-H | O=CC(O)C(O)Cc1cc[c]cc1 + [H] | 113.0 |
| O-H | [O]C(C=O)C(O)Cc1ccccc1 + [H] | 110.2 |
| O-H | [O]C(Cc1ccccc1)C(O)C=O + [H] | 107.9 |
| C-C | [CH2]C(O)C(O)C=O + [c]1ccccc1 | 104.5 |
| C-O | O=CC(O)[CH]Cc1ccccc1 + [OH] | 97.9 |
| C-H | O=CC(O)[C](O)Cc1ccccc1 + [H] | 94.7 |
| C-H | O=[C]C(O)C(O)Cc1ccccc1 + [H] | 92.3 |
| C-H | O=CC(O)C(O)[CH]c1ccccc1 + [H] | 90.5 |
| C-O | O=C[CH]C(O)Cc1ccccc1 + [OH] | 90.0 |
| C-C | [CH]=O + O[CH]C(O)Cc1ccccc1 | 81.6 |
| C-H | O=C[C](O)C(O)Cc1ccccc1 + [H] | 80.4 |
| C-C | O=CC(O)[CH]O + [CH2]c1ccccc1 | 75.6 |
| C-C | O=C[CH]O + O[CH]Cc1ccccc1 | 69.8 |